## Enthalpies of isomers of C8H14O4S, calculated (isolated molecules, 298.15 K, ±0.02 eV)

| isomer | enthalpy above the lowest of these (eV) |
| --- | --- |
| C=CO[C@H](/C=C\CCO)S(C)(=O)=O | 1.857 |
| C=COC[C@H](O)[C@@H]1OSC[C@H]1CO | 1.719 |
| CS(=O)(=O)[C@H]1C[C@H](CO)CCC1=O | 0.000 |